## Geometry and vibrations (calculated, gas phase, Å, at the energy minimum)

### FC(F)CC(=S)OCCl, C4H5ClF2OS

14
FC(F)CC(=S)OCCl
F -1.708 -0.993 -2.705
C -1.513 -0.395 -1.504
F -2.022 -1.222 -0.555
C -0.031 -0.210 -1.276
C 0.227 0.470 0.040
S -0.229 1.988 0.381
O 0.858 -0.376 0.871
C 1.196 0.078 2.161
Cl 2.720 0.980 2.136
H -2.074 0.537 -1.481
H 0.360 0.408 -2.082
H 0.445 -1.189 -1.299
H 1.345 -0.810 2.760
H 0.427 0.734 2.553

Frequencies (harmonic, cm-1): 19, 59, 69, 96, 150, 284, 318, 350, 434, 462, 559, 580, 640, 768, 776, 893, 991, 1016, 1080, 1119, 1145, 1196, 1250, 1278, 1320, 1334, 1384, 1408, 1427, 1470, 1486, 3083, 3115, 3121, 3149, 3203
Zero-point energy: 58.7 kcal/mol
Entropy at 298.15 K (vibrations below 60 cm^-1 counted as 60): 416.2 J/(mol K)
Rotational constants (GHz): 2.538, 0.526, 0.490

### OB(O)[C@]1(Cl)C[C@@H]2SCCC[C@H]21, C7H12BClO2S

24
OB(O)[C@]1(Cl)C[C@@H]2SCCC[C@H]21
O -0.389 1.180 3.649
B -0.179 0.223 2.712
O 0.585 -0.861 3.013
C -0.773 0.267 1.245
Cl -1.749 1.772 1.017
C -1.572 -0.973 0.717
C -0.967 -0.687 -0.666
S -0.416 -1.874 -1.890
C 0.479 -0.579 -2.813
C 1.504 0.222 -2.001
C 0.920 1.013 -0.817
C 0.181 0.021 0.041
H -0.942 1.889 3.308
H 0.910 -0.833 3.915
H -2.652 -0.947 0.825
H -1.160 -1.876 1.166
H -1.589 0.054 -1.172
H -0.266 0.091 -3.246
H 0.977 -1.094 -3.633
H 2.267 -0.464 -1.627
H 2.000 0.912 -2.687
H 1.725 1.515 -0.277
H 0.231 1.781 -1.175
H 0.874 -0.749 0.394

Frequencies (harmonic, cm-1): 36, 81, 89, 152, 186, 203, 260, 291, 308, 335, 364, 386, 390, 456, 516, 532, 566, 624, 640, 665, 689, 758, 812, 851, 873, 924, 938, 976, 996, 1016, 1032, 1048, 1058, 1092, 1096, 1125, 1168, 1180, 1215, 1232, 1248, 1278, 1299, 1318, 1330, 1355, 1376, 1395, 1421, 1444, 1468, 1483, 1486, 1502, 3030, 3034, 3037, 3037, 3053, 3076, 3076, 3089, 3109, 3149, 3817, 3857
Zero-point energy: 121.4 kcal/mol
Entropy at 298.15 K (vibrations below 60 cm^-1 counted as 60): 449.7 J/(mol K)
Rotational constants (GHz): 1.205, 0.459, 0.437

### COP(=O)(CC(=O)NCNC(C)=O)OC, C7H15N2O5P

30
COP(=O)(CC(=O)NCNC(C)=O)OC
C 1.331 -2.333 -1.003
O 0.170 -2.620 -0.200
P -0.790 -1.469 0.277
O -0.987 -0.406 -0.718
C -0.208 -0.895 1.876
C 1.123 -0.168 1.772
O 2.163 -0.805 1.782
N 1.110 1.189 1.711
C 0.009 2.035 1.292
N -0.070 2.217 -0.134
C 0.894 2.966 -0.740
C 0.824 3.008 -2.244
O 1.727 3.586 -0.098
O -2.077 -2.261 0.707
C -2.883 -2.869 -0.316
H 1.591 -3.260 -1.501
H 2.141 -2.007 -0.356
H 1.092 -1.567 -1.737
H -0.039 -1.772 2.497
H -0.998 -0.293 2.319
H 2.026 1.593 1.576
H -0.930 1.614 1.635
H 0.151 3.007 1.753
H -0.517 1.470 -0.651
H 0.138 3.800 -2.543
H 0.459 2.069 -2.656
H 1.810 3.235 -2.636
H -2.350 -3.711 -0.751
H -3.123 -2.138 -1.085
H -3.788 -3.211 0.171

Frequencies (harmonic, cm-1): 23, 38, 50, 56, 62, 79, 101, 105, 114, 120, 142, 153, 174, 200, 228, 270, 300, 356, 401, 419, 455, 476, 498, 512, 567, 626, 650, 668, 710, 735, 785, 821, 851, 859, 890, 905, 1003, 1042, 1064, 1090, 1108, 1121, 1131, 1168, 1189, 1197, 1216, 1218, 1239, 1269, 1297, 1321, 1377, 1408, 1435, 1452, 1479, 1482, 1484, 1488, 1496, 1500, 1508, 1509, 1518, 1526, 1565, 1737, 1742, 3055, 3060, 3064, 3087, 3113, 3130, 3145, 3150, 3157, 3167, 3170, 3172, 3175, 3523, 3575
Zero-point energy: 152.3 kcal/mol
Entropy at 298.15 K (vibrations below 60 cm^-1 counted as 60): 581.7 J/(mol K)
Rotational constants (GHz): 0.822, 0.340, 0.309

### CCC(=O)C(=O)[C@H]1CO1, C6H8O3

17
CCC(=O)C(=O)[C@H]1CO1
C 2.508 0.454 -1.071
C 1.012 0.298 -1.263
C 0.344 -0.414 -0.124
O 0.908 -0.801 0.875
C -1.144 -0.724 -0.307
O -1.503 -1.389 -1.253
C -2.104 -0.175 0.690
C -1.754 -0.068 2.114
O -1.696 1.072 1.263
H 2.990 -0.518 -0.990
H 2.726 1.005 -0.159
H 2.944 0.988 -1.912
H 0.765 -0.252 -2.173
H 0.514 1.268 -1.360
H -3.143 -0.244 0.395
H -0.797 -0.439 2.450
H -2.570 -0.060 2.825

Frequencies (harmonic, cm-1): 37, 72, 96, 158, 171, 203, 284, 295, 344, 415, 534, 602, 718, 751, 815, 866, 884, 924, 1006, 1067, 1088, 1107, 1133, 1171, 1180, 1254, 1281, 1297, 1390, 1405, 1424, 1459, 1503, 1509, 1519, 1755, 1770, 3032, 3058, 3077, 3128, 3139, 3139, 3169, 3239
Zero-point energy: 83.6 kcal/mol
Entropy at 298.15 K (vibrations below 60 cm^-1 counted as 60): 404.2 J/(mol K)
Rotational constants (GHz): 2.700, 1.162, 0.981